# Bond dissociation enthalpies, calculated (gas phase, 298.15 K, some bonds left out, from a machine-learned potential, ±2 kJ/mol)

## CN(C)C(O)C=CC1CCC1

bond	radicals formed	bond dissociation enthalpy (kJ/mol)
C-N	C[N]C + O[CH]C=CC1CCC1	272.5
C-N	methyl radical, [CH3] + C[N]C(O)C=CC1CCC1	331.6
C-O	CN(C)[CH]C=CC1CCC1 + hydroxyl radical, [OH]	332.9
C-H	CN(C)[C](O)C=CC1CCC1 + hydrogen atom, [H]	349.4
C-H	CN(C)C(O)C=C[C]1CCC1 + hydrogen atom, [H]	354.6
C-H	[CH2]N(C)C(O)C=CC1CCC1 + hydrogen atom, [H]	393.5
C-C	CN(C)[CH]O + [CH]=CC1CCC1	402.5
C-H	CN(C)C(O)C=CC1C[CH]C1 + hydrogen atom, [H]	419.8
C-H	CN(C)C(O)C=CC1[CH]CC1 + hydrogen atom, [H]	421.0
C-C	[CH]=CC(O)N(C)C + [CH]1CCC1	430.2
O-H	CN(C)C([O])C=CC1CCC1 + hydrogen atom, [H]	445.9
C-H	CN(C)C(O)C=[C]C1CCC1 + hydrogen atom, [H]	452.8
C-H	CN(C)C(O)[C]=CC1CCC1 + hydrogen atom, [H]	460.0

## CN(C)C(O)C=CC1CO1

bond	radicals formed	bond dissociation enthalpy (kJ/mol)
C-N	C[N]C + O[CH]C=CC1CO1	259.2
C-O	CN(C)[CH]C=CC1CO1 + hydroxyl radical, [OH]	325.5
C-H	CN(C)[C](O)C=CC1CO1 + hydrogen atom, [H]	329.4
C-N	methyl radical, [CH3] + C[N]C(O)C=CC1CO1	341.4
C-H	CN(C)C(O)C=C[C]1CO1 + hydrogen atom, [H]	392.7
C-H	[CH2]N(C)C(O)C=CC1CO1 + hydrogen atom, [H]	393.3
C-C	CN(C)[CH]O + [CH]=CC1CO1	407.5
C-H	CN(C)C(O)C=CC1[CH]O1 + hydrogen atom, [H]	434.2
O-H	CN(C)C([O])C=CC1CO1 + hydrogen atom, [H]	447.9
C-C	[CH]=CC(O)N(C)C + [CH]1CO1	455.0
C-H	CN(C)C(O)C=[C]C1CO1 + hydrogen atom, [H]	461.2
C-H	CN(C)C(O)[C]=CC1CO1 + hydrogen atom, [H]	463.5

## CN(C)C(O)C=CCO

bond	radicals formed	bond dissociation enthalpy (kJ/mol)
C-N	C[N]C + O[CH]C=CCO	269.2
C-H	CN(C)C(O)C=C[CH]O + hydrogen atom, [H]	317.5
C-N	methyl radical, [CH3] + C[N]C(O)C=CCO	338.0
C-O	CN(C)[CH]C=CCO + hydroxyl radical, [OH]	338.5
C-H	CN(C)[C](O)C=CCO + hydrogen atom, [H]	342.3
C-O	[CH2]C=CC(O)N(C)C + hydroxyl radical, [OH]	343.4
C-H	[CH2]N(C)C(O)C=CCO + hydrogen atom, [H]	398.9
C-C	CN(C)[CH]O + [CH]=CCO	413.0
C-C	[CH]=CC(O)N(C)C + [CH2]O	421.6
C-H	CN(C)C(O)C=[C]CO + hydrogen atom, [H]	449.5
O-H	CN(C)C([O])C=CCO + hydrogen atom, [H]	452.9
O-H	CN(C)C(O)C=CC[O] + hydrogen atom, [H]	453.1
C-H	CN(C)C(O)[C]=CCO + hydrogen atom, [H]	453.5

## CN(C)C=CC(O)F

bond	radicals formed	bond dissociation enthalpy (kJ/mol)
C-N	methyl radical, [CH3] + C[N]C=CC(O)F	296.8
C-O	CN(C)C=C[CH]F + hydroxyl radical, [OH]	371.9
C-H	CN(C)C=C[C](O)F + hydrogen atom, [H]	373.7
C-H	[CH2]N(C)C=CC(O)F + hydrogen atom, [H]	381.6
C-N	C[N]C + [CH]=CC(O)F	409.0
C-F	CN(C)C=C[CH]O + fluorine atom, [F]	425.7
O-H	CN(C)C=CC([O])F + hydrogen atom, [H]	433.9
C-C	[CH]=CN(C)C + O[CH]F	435.1
C-H	CN(C)[C]=CC(O)F + hydrogen atom, [H]	444.2
C-H	CN(C)C=[C]C(O)F + hydrogen atom, [H]	472.2

## COC(=O)C(O)C=Cc1ccc(C#N)cc1

bond	radicals formed	bond dissociation enthalpy (kJ/mol)
C-H	COC(=O)[C](O)C=Cc1ccc(C#N)cc1 + hydrogen atom, [H]	289.0
C-C	CO[C]=O + N#Cc1ccc(C=C[CH]O)cc1	294.4
C-O	COC(=O)[CH]C=Cc1ccc(C#N)cc1 + hydroxyl radical, [OH]	305.4
C-C	COC(=O)[CH]O + [CH]=Cc1ccc(C#N)cc1	362.9
C-O	methyl radical, [CH3] + N#Cc1ccc(C=CC(O)C([O])=O)cc1	383.3
C-H	[CH2]OC(=O)C(O)C=Cc1ccc(C#N)cc1 + hydrogen atom, [H]	419.7
C-O	methoxy radical, C[O] + N#Cc1ccc(C=CC(O)[C]=O)cc1	429.3
C-H	COC(=O)C(O)C=[C]c1ccc(C#N)cc1 + hydrogen atom, [H]	434.3
C-H	COC(=O)C(O)[C]=Cc1ccc(C#N)cc1 + hydrogen atom, [H]	463.0
O-H	COC(=O)C([O])C=Cc1ccc(C#N)cc1 + hydrogen atom, [H]	464.9
C-H	COC(=O)C(O)C=Cc1[c]cc(C#N)cc1 + hydrogen atom, [H]	471.1
C-H	COC(=O)C(O)C=Cc1c[c]c(C#N)cc1 + hydrogen atom, [H]	478.3
C-C	[CH]=CC(O)C(=O)OC + N#Cc1cc[c]cc1	495.3
C-C	COC(=O)C(O)C=Cc1cc[c]cc1 + [C]#N	562.1

## COC(=O)C(O)C=Cc1ccncc1

bond	radicals formed	bond dissociation enthalpy (kJ/mol)
C-H	COC(=O)[C](O)C=Cc1ccncc1 + hydrogen atom, [H]	290.8
C-C	CO[C]=O + O[CH]C=Cc1ccncc1	296.6
C-O	COC(=O)[CH]C=Cc1ccncc1 + hydroxyl radical, [OH]	307.5
C-C	COC(=O)[CH]O + [CH]=Cc1ccncc1	363.1
C-O	methyl radical, [CH3] + [O]C(=O)C(O)C=Cc1ccncc1	382.7
C-H	[CH2]OC(=O)C(O)C=Cc1ccncc1 + hydrogen atom, [H]	419.5
C-O	methoxy radical, C[O] + O=[C]C(O)C=Cc1ccncc1	428.0
C-H	COC(=O)C(O)C=[C]c1ccncc1 + hydrogen atom, [H]	442.2
C-H	COC(=O)C(O)C=Cc1c[c]ncc1 + hydrogen atom, [H]	449.8
C-H	COC(=O)C(O)[C]=Cc1ccncc1 + hydrogen atom, [H]	463.5
O-H	COC(=O)C([O])C=Cc1ccncc1 + hydrogen atom, [H]	465.0
C-H	COC(=O)C(O)C=Cc1[c]cncc1 + hydrogen atom, [H]	470.8
C-C	[CH]=CC(O)C(=O)OC + [c]1ccncc1	490.5

## COC(=O)C=CC(O)Oc1ccccc1

bond	radicals formed	bond dissociation enthalpy (kJ/mol)
C-O	COC(=O)C=C[CH]O + phenoxy radical, [O]c1ccccc1	184.6
C-H	COC(=O)C=C[C](O)Oc1ccccc1 + hydrogen atom, [H]	332.3
C-O	COC(=O)C=C[CH]Oc1ccccc1 + hydroxyl radical, [OH]	336.4
C-O	methyl radical, [CH3] + [O]C(=O)C=CC(O)Oc1ccccc1	369.2
C-H	[CH2]OC(=O)C=CC(O)Oc1ccccc1 + hydrogen atom, [H]	414.5
C-O	methoxy radical, C[O] + O=[C]C=CC(O)Oc1ccccc1	420.1
C-C	[CH]=CC(=O)OC + O[CH]Oc1ccccc1	420.7
C-O	COC(=O)C=CC([O])O + phenyl radical, [c]1ccccc1	425.3
C-C	CO[C]=O + [CH]=CC(O)Oc1ccccc1	444.2
O-H	COC(=O)C=CC([O])Oc1ccccc1 + hydrogen atom, [H]	451.2
C-H	COC(=O)C=[C]C(O)Oc1ccccc1 + hydrogen atom, [H]	457.6
C-H	COC(=O)[C]=CC(O)Oc1ccccc1 + hydrogen atom, [H]	465.9
C-H	COC(=O)C=CC(O)Oc1c[c]ccc1 + hydrogen atom, [H]	470.8
C-H	COC(=O)C=CC(O)Oc1[c]cccc1 + hydrogen atom, [H]	474.0
C-H	COC(=O)C=CC(O)Oc1cc[c]cc1 + hydrogen atom, [H]	475.2

## COC(=O)C=CC(O)S(C)(=O)=O

bond	radicals formed	bond dissociation enthalpy (kJ/mol)
C-S	COC(=O)C=C[CH]O + C[S](=O)=O	182.5
C-S	COC(=O)C=CC(O)[S](=O)=O + methyl radical, [CH3]	300.3
C-H	COC(=O)C=C[C](O)S(C)(=O)=O + hydrogen atom, [H]	317.1
C-O	COC(=O)C=C[CH]S(C)(=O)=O + hydroxyl radical, [OH]	350.5
C-O	methyl radical, [CH3] + CS(=O)(=O)C(O)C=CC([O])=O	371.5
C-C	[CH]=CC(=O)OC + CS(=O)(=O)[CH]O	410.4
C-H	[CH2]OC(=O)C=CC(O)S(C)(=O)=O + hydrogen atom, [H]	415.1
C-O	methoxy radical, C[O] + CS(=O)(=O)C(O)C=C[C]=O	421.3
C-H	[CH2]S(=O)(=O)C(O)C=CC(=O)OC + hydrogen atom, [H]	440.7
C-C	CO[C]=O + [CH]=CC(O)S(C)(=O)=O	445.6
C-H	COC(=O)C=[C]C(O)S(C)(=O)=O + hydrogen atom, [H]	458.1
C-H	COC(=O)[C]=CC(O)S(C)(=O)=O + hydrogen atom, [H]	464.2